Conformers, computed (gas phase, atoms numbered as in the SMILES, hydrogens last, from a machine-learned potential, ±0.1 kcal/mol):

**C=C[C@@H](N/C=C\C(N)=O)C(F)(F)F**

conformer: shape | relative energy (kcal/mol)
- 1: C1-C2-C3-N4 127°; C2-C3-N4-C5 -151°; C3-N4-C5-C6 -172°; C5-C6-C7-N8 180°; C6-C7-N8-H21 -170°; hydrogen bond N4-H···O9 1.89 Å | 0.00
- 2: C1-C2-C3-N4 127°; C2-C3-N4-C5 -151°; C3-N4-C5-C6 -172°; C5-C6-C7-N8 179°; C6-C7-N8-H21 7°; hydrogen bond N4-H···O9 1.89 Å | 0.05
- 3: C1-C2-C3-N4 -123°; C2-C3-N4-C5 50°; C3-N4-C5-C6 167°; C5-C6-C7-N8 -178°; C6-C7-N8-H21 -4°; hydrogen bond N4-H···O9 1.89 Å | 0.98
- 4: C1-C2-C3-N4 117°; C2-C3-N4-C5 50°; C3-N4-C5-C6 168°; C5-C6-C7-N8 180°; C6-C7-N8-H21 171°; hydrogen bond N4-H···O9 1.88 Å | 1.35

**C=C[C@@H](N/C=C/C(N)=O)c1ccc(OC)cc1**

- 1: C1-C2-C3-N4 -5°; C2-C3-N4-C5 -80°; C3-N4-C5-C6 13°; C5-C6-C7-N8 -178°; C6-C7-N8-H25 -16° | 0.00
- 2: C1-C2-C3-N4 118°; C2-C3-N4-C5 -167°; C3-N4-C5-C6 -14°; C5-C6-C7-N8 179°; C6-C7-N8-H25 172° | 0.20
- 3: C1-C2-C3-N4 131°; C2-C3-N4-C5 -77°; C3-N4-C5-C6 6°; C5-C6-C7-N8 -178°; C6-C7-N8-H25 -15° | 1.64
- 4: C1-C2-C3-N4 120°; C2-C3-N4-C5 -60°; C3-N4-C5-C6 -158°; C5-C6-C7-N8 179°; C6-C7-N8-H25 170° | 2.04
- 5: C1-C2-C3-N4 8°; C2-C3-N4-C5 -158°; C3-N4-C5-C6 -153°; C5-C6-C7-N8 -179°; C6-C7-N8-H25 -170° | 2.11

**C=C[C@@H](N/C=C\C(N)=O)c1ccc(OC)cc1**

- 1: C1-C2-C3-N4 -3°; C2-C3-N4-C5 -81°; C3-N4-C5-C6 165°; C5-C6-C7-N8 -178°; C6-C7-N8-H25 -170°; hydrogen bond N4-H···O9 1.93 Å | 0.00
- 2: C1-C2-C3-N4 -127°; C2-C3-N4-C5 -163°; C3-N4-C5-C6 -159°; C5-C6-C7-N8 177°; C6-C7-N8-H25 171°; hydrogen bond N4-H···O9 1.93 Å | 0.06
- 3: C1-C2-C3-N4 -9°; C2-C3-N4-C5 165°; C3-N4-C5-C6 167°; C5-C6-C7-N8 -179°; C6-C7-N8-H25 -170°; hydrogen bond N4-H···O9 1.90 Å | 0.20
- 4: C1-C2-C3-N4 121°; C2-C3-N4-C5 -51°; C3-N4-C5-C6 -166°; C5-C6-C7-N8 180°; C6-C7-N8-H25 -17°; hydrogen bond N4-H···O9 1.93 Å | 0.45
- 5: C1-C2-C3-N4 121°; C2-C3-N4-C5 175°; C3-N4-C5-C6 165°; C5-C6-C7-N8 -178°; C6-C7-N8-H25 -15°; hydrogen bond N4-H···O9 1.93 Å | 0.47

**C=C[C@@H](N/C=C/C(N)=O)c1ccccc1**

- 1: C1-C2-C3-N4 -4°; C2-C3-N4-C5 -82°; C3-N4-C5-C6 13°; C5-C6-C7-N8 179°; C6-C7-N8-H23 170° | 0.00
- 2: C1-C2-C3-N4 116°; C2-C3-N4-C5 -166°; C3-N4-C5-C6 -14°; C5-C6-C7-N8 179°; C6-C7-N8-H23 -170° | 0.00
- 3: C1-C2-C3-N4 131°; C2-C3-N4-C5 -77°; C3-N4-C5-C6 12°; C5-C6-C7-N8 -179°; C6-C7-N8-H23 170° | 1.08
- 4: C1-C2-C3-N4 121°; C2-C3-N4-C5 65°; C3-N4-C5-C6 15°; C5-C6-C7-N8 -179°; C6-C7-N8-H23 19° | 2.05
- 5: C1-C2-C3-N4 8°; C2-C3-N4-C5 -157°; C3-N4-C5-C6 -153°; C5-C6-C7-N8 -179°; C6-C7-N8-H23 -179° | 2.18

**C=C[C@@H](N/C=C/C)B(O)O**

- 1: C1-C2-C3-N4 147°; C2-C3-N4-C5 -79°; C3-N4-C5-C6 14°; C2-C3-B8-O9 33°; C3-B8-O9-H21 -7°; hydrogen bond N4-H···O10 2.27 Å | 0.00
- 2: C1-C2-C3-N4 4°; C2-C3-N4-C5 67°; C3-N4-C5-C6 9°; C2-C3-B8-O9 -160°; C3-B8-O9-H21 8° | 1.00
- 3: C1-C2-C3-N4 141°; C2-C3-N4-C5 63°; C3-N4-C5-C6 15°; C2-C3-B8-O9 25°; C3-B8-O9-H21 -5° | 1.90
- 4: C1-C2-C3-N4 132°; C2-C3-N4-C5 177°; C3-N4-C5-C6 17°; C2-C3-B8-O9 100°; C3-B8-O9-H21 -176° | 6.72
- 5: C1-C2-C3-N4 138°; C2-C3-N4-C5 -167°; C3-N4-C5-C6 -134°; C2-C3-B8-O9 102°; C3-B8-O9-H21 -178° | 8.65

**C=C[C@@H](N/C=C\C)B(O)O**

- 1: C1-C2-C3-N4 138°; C2-C3-N4-C5 -73°; C3-N4-C5-C6 -152°; C2-C3-B8-O9 33°; C3-B8-O9-H21 -6° | 0.00
- 2: C1-C2-C3-N4 138°; C2-C3-N4-C5 60°; C3-N4-C5-C6 -144°; C2-C3-B8-O9 -155°; C3-B8-O9-H21 3° | 0.94
- 3: C1-C2-C3-N4 120°; C2-C3-N4-C5 60°; C3-N4-C5-C6 -143°; C2-C3-B8-O9 -153°; C3-B8-O9-H21 3° | 0.95
- 4: C1-C2-C3-N4 -12°; C2-C3-N4-C5 -61°; C3-N4-C5-C6 159°; C2-C3-B8-O9 72°; C3-B8-O9-H21 4° | 2.20